# Enthalpies of homolysis of O=CC(NC(=O)c1ccccc1)C(=O)O, calculated (gas phase, 298.15 K, machine-learned potential, ±0.6 kcal/mol)

bond	radicals formed	enthalpy of homolysis (kcal/mol)
C-H	O=CC(NC(=O)c1cc[c]cc1)C(=O)O + hydrogen atom, [H]	113.4
O-H	[O]C(=O)C(C=O)NC(=O)c1ccccc1 + hydrogen atom, [H]	113.3
C-H	O=CC(NC(=O)c1c[c]ccc1)C(=O)O + hydrogen atom, [H]	113.2
C-H	O=CC(NC(=O)c1[c]cccc1)C(=O)O + hydrogen atom, [H]	111.5
C-O	O=[C]C(C=O)NC(=O)c1ccccc1 + hydroxyl radical, [OH]	111.5
N-H	O=CC([N]C(=O)c1ccccc1)C(=O)O + hydrogen atom, [H]	111.3
C-C	O=[C]NC(C=O)C(=O)O + phenyl radical, [c]1ccccc1	105.8
C-N	[NH]C(C=O)C(=O)O + O=[C]c1ccccc1	98.6
C-H	O=[C]C(NC(=O)c1ccccc1)C(=O)O + hydrogen atom, [H]	94.4
C-N	O=C[CH]C(=O)O + [NH]C(=O)c1ccccc1	87.6
C-H	O=C[C](NC(=O)c1ccccc1)C(=O)O + hydrogen atom, [H]	78.0
C-C	O=C[CH]NC(=O)c1ccccc1 + O=[C]O	71.3
C-C	formyl radical, [CH]=O + O=C(O)[CH]NC(=O)c1ccccc1	66.8